# Enthalpies of isomers of C3H10O2SSi, calculated (isolated molecules, 298.15 K, ±0.3 kcal/mol)

isomer: relative enthalpy (kcal/mol)
CS(=O)(=O)CC[SiH3]: 0.0
CO[C@@](O)([SiH3])CS: 8.2
C[S@@](=O)[C@H](O)C[SiH3]: 11.3